Bond strengths of CP(C)N1CCCO1 (computed, isolated molecules, 298.15 K, ±1.9 kJ/mol)

bond	radicals formed	bond dissociation enthalpy (kJ/mol)
C-P	[CH3] + C[P]N1CCCO1	296.5
N-P	C[P]C + C1C[N]OC1	231.2
C-H	[CH2]P(C)N1CCCO1 + [H]	413.9
C-H	CP(C)N1[CH]CCO1 + [H]	378.7
C-H	CP(C)N1C[CH]CO1 + [H]	419.1
C-H	CP(C)N1CC[CH]O1 + [H]	388.6